# Calculated bond lengths and angles of O=S(=O)(Nc1cccnn1)[C@H]1CCO[C@@H]2CCCC[C@@H]2CC1 (isolated molecules, atoms numbered as in the SMILES, hydrogens last)

bond,length (Å)
O1=S2,1.425
S2=O3,1.428
S2-N4,1.658
N4-C5,1.404
C5:C6,1.401
C6:C7,1.372
C7:C8,1.397
C8:N9,1.326
N9:N10,1.333
S2-C11,1.791
C11-C12,1.528
C12-C13,1.521
C13-O14,1.414
O14-C15,1.421
C15-C16,1.519
C16-C17,1.524
C17-C18,1.524
C18-C19,1.523
C19-C20,1.535
C20-C21,1.534
C21-C22,1.538
N10:C5,1.329
C22-C11,1.536
C20-C15,1.536

angle,value (degrees)
O1-S2-O3,121.4
O1-S2-N4,104.7
O1-S2-C11,107.8
O3-S2-N4,106.9
O3-S2-C11,108.7
N4-S2-C11,106.4
S2-N4-C5,124.0
N4-C5-C6,122.2
N4-C5-N10,113.8
C6-C5-N10,123.9
C5-C6-C7,115.9
C6-C7-C8,118.0
C7-C8-N9,123.4
C8-N9-N10,119.1